# Conformers, calculated (isolated molecules, atoms numbered as in the SMILES, hydrogens last, ±0.4 kJ/mol)

## C=CCC(=O)NCC(F)F

{"conformer": "1", "shape": "C1-C2-C3-C4 -123°; C2-C3-C4-O5 -68°; C3-C4-N6-C7 -174°; C4-N6-C7-C8 79°; N6-C7-C8-F9 63°", "energy_above_the_lowest_kj_per_mol": 0.00}
{"conformer": "2", "shape": "C1-C2-C3-C4 127°; C2-C3-C4-O5 50°; C3-C4-N6-C7 178°; C4-N6-C7-C8 -82°; N6-C7-C8-F9 -63°", "energy_above_the_lowest_kj_per_mol": 0.05}
{"conformer": "3", "shape": "C1-C2-C3-C4 120°; C2-C3-C4-O5 89°; C3-C4-N6-C7 173°; C4-N6-C7-C8 -79°; N6-C7-C8-F9 180°", "energy_above_the_lowest_kj_per_mol": 0.36}
{"conformer": "4", "shape": "C1-C2-C3-C4 121°; C2-C3-C4-O5 93°; C3-C4-N6-C7 176°; C4-N6-C7-C8 86°; N6-C7-C8-F9 -180°", "energy_above_the_lowest_kj_per_mol": 1.25}
{"conformer": "5", "shape": "C1-C2-C3-C4 3°; C2-C3-C4-O5 -106°; C3-C4-N6-C7 -175°; C4-N6-C7-C8 75°; N6-C7-C8-F9 178°", "energy_above_the_lowest_kj_per_mol": 3.05}

## C=Cc1cn([C@@H](C[C@H](CO)C(F)(F)F)C2CC2)cn1

{"conformer": "1", "shape": "C1-C2-C3-C4 -179°; C4-N5-C6-C7 125°; N5-C6-C7-C8 -54°; C6-C7-C8-C9 -55°; C7-C8-C9-O10 -43°", "energy_above_the_lowest_kj_per_mol": 0.00}
{"conformer": "2", "shape": "C1-C2-C3-C4 -179°; C4-N5-C6-C7 128°; N5-C6-C7-C8 -53°; C6-C7-C8-C9 -66°; C7-C8-C9-O10 70°", "energy_above_the_lowest_kj_per_mol": 4.51}
{"conformer": "3", "shape": "C1-C2-C3-C4 180°; C4-N5-C6-C7 -44°; N5-C6-C7-C8 -56°; C6-C7-C8-C9 -85°; C7-C8-C9-O10 60°", "energy_above_the_lowest_kj_per_mol": 6.33}
{"conformer": "4", "shape": "C1-C2-C3-C4 -3°; C4-N5-C6-C7 119°; N5-C6-C7-C8 -63°; C6-C7-C8-C9 69°; C7-C8-C9-O10 59°", "energy_above_the_lowest_kj_per_mol": 7.61}
{"conformer": "5", "shape": "C1-C2-C3-C4 -180°; C4-N5-C6-C7 140°; N5-C6-C7-C8 -58°; C6-C7-C8-C9 -88°; C7-C8-C9-O10 58°", "energy_above_the_lowest_kj_per_mol": 8.79}

## CP(C)C1(CCc2ccccc2)CCCCC1

{"conformer": "1", "shape": "C1-P2-C4-C5 76°; P2-C4-C5-C6 -65°; C4-C5-C6-C7 -170°; C5-C6-C7-C8 -87°; P2 on C4 axial; C5 on C4 equatorial", "energy_above_the_lowest_kj_per_mol": 0.00}
{"conformer": "2", "shape": "C1-P2-C4-C5 65°; P2-C4-C5-C6 -164°; C4-C5-C6-C7 -67°; C5-C6-C7-C8 -64°; P2 on C4 axial; C5 on C4 equatorial", "energy_above_the_lowest_kj_per_mol": 1.62}
{"conformer": "3", "shape": "C1-P2-C4-C5 150°; P2-C4-C5-C6 55°; C4-C5-C6-C7 175°; C5-C6-C7-C8 -167°; P2 on C4 axial; C5 on C4 equatorial", "energy_above_the_lowest_kj_per_mol": 9.49}
{"conformer": "4", "shape": "C1-P2-C4-C5 -40°; P2-C4-C5-C6 -170°; C4-C5-C6-C7 -178°; C5-C6-C7-C8 -91°", "energy_above_the_lowest_kj_per_mol": 11.86}
{"conformer": "5", "shape": "C1-P2-C4-C5 179°; P2-C4-C5-C6 63°; C4-C5-C6-C7 177°; C5-C6-C7-C8 -91°", "energy_above_the_lowest_kj_per_mol": 12.50}